Computed reaction thermochemistry (isolated molecules, 298.15 K, ±0.03 eV)

reaction: type; ΔH (eV)
NC(Cc1ccc(Cl)cc1)C1CO1 + C ⇌ CC1CO1 + NCCc1ccc(Cl)cc1: exchange of groups with methane; 0.271
NC(Cc1ccc(Cl)cc1)C1CO1 + ClCl ⇌ NC(Cc1ccc(Cl)cc1)C1(Cl)CO1 + Cl: chlorination of a saturated carbon; -1.399